## Enthalpies of isomers, computed (gas phase, 298.15 K)

### C14H15NS (±3 kJ/mol)

isomer,relative enthalpy (kJ/mol)
C=C[C@H](S/C=C\C#CC)c1ccc(N)cc1,242.7
C=C[C@H](CC#N)S/C=C/c1ccc(C)cc1,116.2
Nc1ccc(-c2ccc(C3CCC3)s2)cc1,52.6
CS[C@H]1C=CCC[C@H]1c1ccc(C#N)cc1,40.4
CN(C)c1cc(S)cc(-c2ccccc2)c1,19.0
CSCNc1cccc(-c2ccccc2)c1,0.0

### C20H25NO (±1.3 kJ/mol)

isomer,relative enthalpy (kJ/mol)
Cc1cccc2cc(C[C@H]3CCC[C@@H]4CCOC[C@H]43)ncc12,33.7
Cc1cccc2cc(C[C@H]3CCC[C@H]4CCOC[C@H]43)ncc12,28.2
Cc1cccc2cc(C[C@H]3CCC[C@@H]4CCOC[C@@H]43)ncc12,8.4
Cc1cccc2cc(C[C@H]3CCC[C@H]4CCOC[C@@H]43)ncc12,0.0

### C8H6O (±1.7 kJ/mol)

isomer,relative enthalpy (kJ/mol)
C#CC(=C=O)CC#CC,329.9
C#Cc1cocc1C=C,194.0
C#Cc1cccc(O)c1,71.2
C#Cc1ccccc1O,60.0
c1ccc2cocc2c1,0.0

### C20H33N3O (±4 kJ/mol)

isomer,relative enthalpy (kJ/mol)
CN(C)c1ccnc(CO[C@H]2C[C@@H]3CCNC[C@H]3C2)c1C(C)(C)C,41.5
CN/C(=N/[C@H]1CCCC[C@@H]1NCC1CCCCCC1)c1ccco1,0.0

### C7H15ClF2N4O6S2 (±1.3 kJ/mol)

isomer,relative enthalpy (kJ/mol)
CO[C@H]1CN[C@](Cl)(S(N)(=O)=O)[C@H](S(N)(=O)=O)[C@@]1(N)OC(F)F,12.9
CO[C@H]1CN[C@](Cl)(S(N)(=O)=O)[C@H](S(N)(=O)=O)[C@]1(N)OC(F)F,8.4
CO[C@H]1CN[C@](Cl)(S(N)(=O)=O)[C@@H](S(N)(=O)=O)[C@@]1(N)OC(F)F,7.0
CO[C@H]1CN[C@](Cl)(S(N)(=O)=O)[C@@H](S(N)(=O)=O)[C@]1(N)OC(F)F,0.0

### C18H33N3O3 (±1.4 kJ/mol)

isomer,relative enthalpy (kJ/mol)
CCC[C@H](C(=O)NC[C@@H]1C[C@H]1NC(C)=O)[C@H]1[C@@H](C)[C@@H](N)C[C@H]1OC,21.9
CCC[C@H](C(=O)NC[C@@H]1C[C@H]1NC(C)=O)[C@H]1[C@@H](C)[C@H](N)C[C@@H]1OC,7.4
CCC[C@H](C(=O)NC[C@H]1C[C@@H]1NC(C)=O)[C@@H]1[C@H](C)[C@H](N)C[C@H]1OC,3.1
CCC[C@H](C(=O)NC[C@H]1C[C@@H]1NC(C)=O)[C@H]1[C@@H](C)[C@H](N)C[C@@H]1OC,0.0

### C8H14O3S (±0.9 kJ/mol)

isomer,relative enthalpy (kJ/mol)
C=C(OC)[C@H]1CC[C@H]1S(C)(=O)=O,13.1
C=C(OC)[C@H]1CC[C@@H]1S(C)(=O)=O,0.0

### C9H12ClN7O4S2 (±1.4 kJ/mol)

isomer,relative enthalpy (kJ/mol)
N#CN[C@]1(Cl)NC[C@@H](S[C@H](c2nccn2/C=N/O)S(N)(=O)=O)O1,34.4
N#CN[C@]1(Cl)NC[C@H](S[C@H](c2nccn2/C=N\O)S(N)(=O)=O)O1,29.9
N#CN[C@]1(Cl)NC[C@H](S[C@@H](c2nccn2/C=N\O)S(N)(=O)=O)O1,19.3
N#CN[C@]1(Cl)NC[C@H](S[C@@H](c2nccn2/C=N/O)S(N)(=O)=O)O1,0.0